# Deprotonation enthalpies of C#CCC=NCCC (calculated, gas phase, 298.15 K, machine-learned potential, ±1.9 kJ/mol)

ion formed: atom, deprotonation enthalpy (kJ/mol)
[C-]#CCC=NCCC: C, 1575